**Vibrations, calculated (gas phase, harmonic)**

**CN[C@@H]1C[C@H]1S(N)(=O)=O, C4H10N2O2S**

Vibrational wavenumbers, cm⁻¹: 51, 91, 126, 172, 182, 222, 259, 333, 379, 397, 444, 452, 520, 568, 632, 750, 782, 834, 896, 941, 959, 995, 1050, 1080, 1087, 1100, 1142, 1147, 1183, 1196, 1221, 1244, 1298, 1402, 1421, 1460, 1470, 1498, 1504, 1527, 1593, 2995, 3088, 3104, 3134, 3157, 3207, 3257, 3532, 3541, 3654
Zero-point energy: 4.233 eV
Entropy at 298.15 K (vibrations below 60 cm^-1 counted as 60): 410.0 J/(mol K)
Rotational constants (GHz): 2.671, 0.927, 0.818

**CNc1cc(B(O)O)c(/N=C/[C@@]23CCC[C@@H]2CCN3)cn1, C14H21BN4O2**

Vibrational wavenumbers, cm⁻¹: 23, 36, 40, 69, 76, 102, 119, 133, 141, 161, 168, 200, 216, 235, 273, 301, 317, 344, 384, 396, 423, 430, 448, 469, 491, 522, 542, 544, 555, 600, 609, 611, 628, 691, 715, 722, 761, 778, 813, 829, 836, 850, 874, 896, 900, 915, 922, 934, 944, 951, 994, 1005, 1014, 1024, 1037, 1048, 1074, 1082, 1092, 1098, 1144, 1156, 1159, 1176, 1184, 1210, 1213, 1238, 1243, 1258, 1268, 1284, 1298, 1311, 1319, 1326, 1330, 1342, 1349, 1360, 1370, 1372, 1390, 1434, 1452, 1468, 1473, 1488, 1492, 1494, 1497, 1498, 1509, 1519, 1530, 1551, 1596, 1646, 1691, 3009, 3028, 3032, 3036, 3041, 3043, 3052, 3059, 3081, 3097, 3098, 3102, 3108, 3114, 3142, 3156, 3209, 3515, 3576, 3635, 3859
Zero-point energy: 9.673 eV
Entropy at 298.15 K (vibrations below 60 cm^-1 counted as 60): 595.7 J/(mol K)
Rotational constants (GHz): 0.592, 0.160, 0.136